Proton affinities of C=CC=C(C(N)=O)C(=O)CC(C)=O (calculated, gas phase, 298.15 K, ±2 kJ/mol)

| ion formed | atom | proton affinity (kJ/mol) |
| --- | --- | --- |
| C=CC=C(C(=O)CC(C)=O)C(N)=[OH+] | O | 912.4 |